# Conformers, calculated (isolated molecules, atoms numbered as in the SMILES, hydrogens last, from a machine-learned potential, ±0.4 kJ/mol)

## C=C(C)NC(=S)N[SiH3]

{"conformer": "1", "shape": "C1-C2-N4-C5 36°; C2-N4-C5-S6 -176°; N4-C5-N7-Si8 178°", "energy_above_the_lowest_kj_per_mol": 0.0}
{"conformer": "2", "shape": "C1-C2-N4-C5 -158°; C2-N4-C5-S6 -177°; N4-C5-N7-Si8 -179°", "energy_above_the_lowest_kj_per_mol": 12.0}
{"conformer": "3", "shape": "C1-C2-N4-C5 -1°; C2-N4-C5-S6 1°; N4-C5-N7-Si8 -180°", "energy_above_the_lowest_kj_per_mol": 13.1}
{"conformer": "4", "shape": "C1-C2-N4-C5 144°; C2-N4-C5-S6 -2°; N4-C5-N7-Si8 179°", "energy_above_the_lowest_kj_per_mol": 14.9}
{"conformer": "5", "shape": "C1-C2-N4-C5 -6°; C2-N4-C5-S6 -6°; N4-C5-N7-Si8 -25°", "energy_above_the_lowest_kj_per_mol": 26.3}

## N#Cc1ccc([C@@H]2CC[C@H](C3CC3)CC2)cc1

{"conformer": "1", "shape": "C5-C6-C7-C8 -116°; C9-C10-C11-C12 82°; C6 on C7 equatorial; C11 on C10 axial", "energy_above_the_lowest_kj_per_mol": 0.0}
{"conformer": "2", "shape": "C5-C6-C7-C8 -119°; C9-C10-C11-C12 0°; C6 on C7 equatorial; C11 on C10 axial", "energy_above_the_lowest_kj_per_mol": 12.2}
{"conformer": "3", "shape": "C5-C6-C7-C8 67°; C9-C10-C11-C12 155°", "energy_above_the_lowest_kj_per_mol": 20.9}
{"conformer": "4", "shape": "C5-C6-C7-C8 -124°; C9-C10-C11-C12 152°", "energy_above_the_lowest_kj_per_mol": 24.3}

## CC(C)(C)OCN1CC(Br)C1

{"conformer": "1", "shape": "C1-C2-O5-C6 -55°; C2-O5-C6-N7 -167°; O5-C6-N7-C8 55°", "energy_above_the_lowest_kj_per_mol": 0.0}
{"conformer": "2", "shape": "C1-C2-O5-C6 176°; C2-O5-C6-N7 173°; O5-C6-N7-C8 -54°", "energy_above_the_lowest_kj_per_mol": 0.1}
{"conformer": "3", "shape": "C1-C2-O5-C6 -176°; C2-O5-C6-N7 -174°; O5-C6-N7-C8 -54°", "energy_above_the_lowest_kj_per_mol": 3.7}
{"conformer": "4", "shape": "C1-C2-O5-C6 -71°; C2-O5-C6-N7 -92°; O5-C6-N7-C8 -67°", "energy_above_the_lowest_kj_per_mol": 6.2}
{"conformer": "5", "shape": "C1-C2-O5-C6 72°; C2-O5-C6-N7 91°; O5-C6-N7-C8 66°", "energy_above_the_lowest_kj_per_mol": 10.5}

## CC(=O)OCC(=O)/C=C(/O)C1CCC1

{"conformer": "1", "shape": "C1-C2-O4-C5 172°; C2-O4-C5-C6 -74°; O4-C5-C6-O7 -3°; C5-C6-C8-C9 172°; C8-C9-O10-H21 -3°", "energy_above_the_lowest_kj_per_mol": 0.0}
{"conformer": "2", "shape": "C1-C2-O4-C5 -177°; C2-O4-C5-C6 -75°; O4-C5-C6-O7 164°; C5-C6-C8-C9 -176°; C8-C9-O10-H21 1°", "energy_above_the_lowest_kj_per_mol": 4.4}
{"conformer": "3", "shape": "C1-C2-O4-C5 -178°; C2-O4-C5-C6 74°; O4-C5-C6-O7 -166°; C5-C6-C8-C9 -172°; C8-C9-O10-H21 -176°", "energy_above_the_lowest_kj_per_mol": 4.7}
{"conformer": "4", "shape": "C1-C2-O4-C5 -178°; C2-O4-C5-C6 76°; O4-C5-C6-O7 -168°; C5-C6-C8-C9 -172°; C8-C9-O10-H21 -176°", "energy_above_the_lowest_kj_per_mol": 4.8}
{"conformer": "5", "shape": "C1-C2-O4-C5 171°; C2-O4-C5-C6 -73°; O4-C5-C6-O7 -4°; C5-C6-C8-C9 173°; C8-C9-O10-H21 -2°", "energy_above_the_lowest_kj_per_mol": 5.7}